Isomers (computed, isolated molecules, 298.15 K, machine-learned potential, ±0.6 kcal/mol):

**C8H17NO2**

isomer	enthalpy above the lowest of these (kcal/mol)
CON1CCO[C@H](C(C)C)C1	62.8
CCCOC(=O)[C@H](N)C(C)C	3.9
CC[C@H](N)C(=O)OCC(C)C	3.5
CCOC(=O)[C@H](N)C(C)(C)C	2.4
C[C@H](N)C(=O)OCC(C)(C)C	1.0
CCN[C@H](C(=O)O)C(C)(C)C	0.0

**C9H10FNO2**

isomer	enthalpy above the lowest of these (kcal/mol)
COCNC(=O)c1cccc(F)c1	11.3
COc1cccc(C(=O)NCF)c1	8.5
NCCOC(=O)c1cccc(F)c1	5.4
O=C(NCF)c1cccc(CO)c1	5.1
NCc1cccc(C(=O)OCF)c1	3.9
O=C(NCCO)c1cccc(F)c1	3.0
CO[C@H](F)NC(=O)c1ccccc1	2.5
O=C(N[C@H](F)CO)c1ccccc1	0.0

**C17H21N3O2**

isomer	enthalpy above the lowest of these (kcal/mol)
c1ccc2cc(CON[C@H]3NCN[C@H]4CCO[C@@H]34)ccc2c1	18.6
O/N=C/[C@H](O[C@@H]1CCCCc2nc[nH]c2C1)c1ccccc1	11.6
NC[C@H]1CCOCCc2c(COc3cccnc3)cncc21	0.0